Vibrations, computed (gas phase, harmonic)

C=C[C@@H]1CCC[C@@H](CO)N1, C8H15NO

Harmonic vibrations (cm^-1): 82, 113, 128, 167, 219, 239, 332, 363, 372, 450, 456, 492, 520, 567, 582, 723, 796, 820, 870, 884, 926, 939, 947, 970, 984, 1031, 1063, 1080, 1090, 1104, 1135, 1147, 1159, 1196, 1228, 1245, 1279, 1307, 1316, 1339, 1362, 1369, 1373, 1387, 1394, 1397, 1452, 1455, 1481, 1493, 1500, 1507, 1524, 1693, 2969, 3008, 3019, 3032, 3036, 3043, 3069, 3080, 3091, 3094, 3148, 3158, 3239, 3466, 3757
Zero-point energy: 141.9 kcal/mol
Entropy at 298.15 K (vibrations below 60 cm^-1 counted as 60): 404.1 J/(mol K)
Rotational constants (GHz): 1.972, 0.982, 0.788

COC(=O)[C@@H]1CC[C@@]1(/C=N/O)C(C)C, C10H17NO3

Harmonic vibrations (cm^-1): 12, 49, 70, 71, 96, 156, 159, 178, 183, 216, 233, 238, 262, 289, 312, 339, 361, 388, 395, 421, 474, 520, 532, 617, 714, 763, 803, 832, 890, 921, 935, 955, 958, 963, 974, 983, 999, 1038, 1076, 1084, 1127, 1143, 1173, 1185, 1195, 1214, 1221, 1230, 1238, 1272, 1279, 1289, 1310, 1357, 1373, 1397, 1408, 1426, 1447, 1479, 1486, 1495, 1496, 1500, 1505, 1508, 1514, 1520, 1695, 1788, 3013, 3033, 3035, 3064, 3066, 3082, 3091, 3102, 3110, 3112, 3113, 3122, 3142, 3146, 3153, 3177, 3845
Zero-point energy: 166.0 kcal/mol
Entropy at 298.15 K (vibrations below 60 cm^-1 counted as 60): 521.4 J/(mol K)
Rotational constants (GHz): 0.807, 0.537, 0.474